# Calculated conformers (isolated molecules, atoms numbered as in the SMILES, hydrogens last, ±0.1 kcal/mol)

## N#Cc1ccc([C@@H](C=O)/C=C\Br)cc1

conformer  shape                                                    energy above the lowest (kcal/mol)
1          C5-C6-C7-C8 -59°; C6-C7-C8-O9 114°; C6-C7-C10-C11 88°    0.00
2          C5-C6-C7-C8 59°; C6-C7-C8-O9 -101°; C6-C7-C10-C11 97°    1.63
3          C5-C6-C7-C8 -66°; C6-C7-C8-O9 -118°; C6-C7-C10-C11 126°  2.25

## CC[SiH2]OCCO

conformer  shape                                                                                         energy above the lowest (kcal/mol)
1          C1-C2-Si3-O4 59°; C2-Si3-O4-C5 -179°; Si3-O4-C5-C6 177°; O4-C5-C6-O7 59°; C5-C6-O7-H19 -51°   0.00
2          C1-C2-Si3-O4 -60°; C2-Si3-O4-C5 179°; Si3-O4-C5-C6 180°; O4-C5-C6-O7 59°; C5-C6-O7-H19 -51°   0.00
3          C1-C2-Si3-O4 -54°; C2-Si3-O4-C5 -59°; Si3-O4-C5-C6 172°; O4-C5-C6-O7 -59°; C5-C6-O7-H19 54°   0.11
4          C1-C2-Si3-O4 -55°; C2-Si3-O4-C5 -63°; Si3-O4-C5-C6 -177°; O4-C5-C6-O7 59°; C5-C6-O7-H19 -51°  0.31
5          C1-C2-Si3-O4 -179°; C2-Si3-O4-C5 -64°; Si3-O4-C5-C6 178°; O4-C5-C6-O7 -60°; C5-C6-O7-H19 53°  0.54

## CC[C@@H]1[C@@H]2CCCC[C@@H]3CCS[C@@H]3[C@@H]2NCC[C@@H]1C(C)(C)C

conformer  shape                                   energy above the lowest (kcal/mol)
1          C1-C2-C3-C4 -57°; C17-C18-C19-C20 159°  0.00
2          C1-C2-C3-C4 -145°; C17-C18-C19-C20 40°  1.03
3          C1-C2-C3-C4 51°; C17-C18-C19-C20 -72°   2.18
4          C1-C2-C3-C4 -161°; C17-C18-C19-C20 54°  4.55
5          C1-C2-C3-C4 -52°; C17-C18-C19-C20 -74°  6.99

## CC[C@@H]1[C@@H]2CCCC[C@H]3CCS[C@@H]3[C@H]2NCC[C@H]1C(C)(C)C

conformer  shape                                     energy above the lowest (kcal/mol)
1          C1-C2-C3-C4 -144°; C17-C18-C19-C20 -167°  0.00
2          C1-C2-C3-C4 -154°; C17-C18-C19-C20 -170°  0.10
3          C1-C2-C3-C4 -42°; C17-C18-C19-C20 -50°    2.79
4          C1-C2-C3-C4 -64°; C17-C18-C19-C20 -179°   3.12
5          C1-C2-C3-C4 86°; C17-C18-C19-C20 175°     5.59

## C[C@@H]1CC[C@@H](S[C@@H]2[C@H](F)[C@@H]3CCN[C@@H]3[C@]2(Cl)C(N)=O)C1

conformer  shape                                                                                                                 energy above the lowest (kcal/mol)
1          C4-C5-S6-C7 -74°; C5-S6-C7-C8 -90°; C14-C15-C17-N18 -147°; C15-C17-N18-H39 34°                                        0.00
2          C4-C5-S6-C7 -175°; C5-S6-C7-C8 -107°; C14-C15-C17-N18 -176°; C15-C17-N18-H39 -171°; hydrogen bond N13-H···O19 2.27 Å  1.48
3          C4-C5-S6-C7 -174°; C5-S6-C7-C8 -108°; C14-C15-C17-N18 -176°; C15-C17-N18-H39 -171°; hydrogen bond N13-H···O19 2.27 Å  1.52
4          C4-C5-S6-C7 -109°; C5-S6-C7-C8 69°; C14-C15-C17-N18 -168°; C15-C17-N18-H39 178°                                       3.18

## C[C@@H]1CC[C@@H](S[C@H]2[C@@H](F)[C@H]3CCN[C@@H]3[C@]2(Cl)C(N)=O)C1

conformer  shape                                                                                                             energy above the lowest (kcal/mol)
1          C4-C5-S6-C7 -64°; C5-S6-C7-C8 156°; C14-C15-C17-N18 30°; C15-C17-N18-H39 -8°; hydrogen bond N18-H···N13 1.94 Å    0.00
2          C4-C5-S6-C7 -72°; C5-S6-C7-C8 157°; C14-C15-C17-N18 30°; C15-C17-N18-H39 -7°; hydrogen bond N18-H···N13 1.94 Å    0.03
3          C4-C5-S6-C7 -175°; C5-S6-C7-C8 64°; C14-C15-C17-N18 40°; C15-C17-N18-H39 -179°; hydrogen bond N18-H···N13 1.97 Å  2.33
4          C4-C5-S6-C7 -66°; C5-S6-C7-C8 164°; C14-C15-C17-N18 114°; C15-C17-N18-H39 -173°                                   2.44
5          C4-C5-S6-C7 178°; C5-S6-C7-C8 60°; C14-C15-C17-N18 39°; C15-C17-N18-H39 -180°; hydrogen bond N18-H···N13 1.96 Å   2.92